Computed positions (Å) and forces (eV/Å, ±0.009), one bond to hydrogen stretched or pressed. Atoms in the order of the SMILES, hydrogens last

| molecule | bond | relaxed length (Å) | length (Å) | force on H, away from its neighbour (eV/Å) | energy above the relaxed shape (eV) |
| --- | --- | --- | --- | --- | --- |
| CP(C)COC(=N)COC(F)(F)F | C3–H19 | 1.088 | 1.002 | 3.711 | 0.148 |
| C=C(/C=C\SC)C(C)C | C8–H18 | 1.090 | 1.415 | -4.486 | 0.989 |
| Cc1ccc(/C=C/OCN)cc1 | C1–H14 | 1.090 | 0.959 | 6.352 | 0.362 |

# CP(C)COC(=N)COC(F)(F)F

atom x y z Fx Fy Fz
C1 2.724 1.902 0.170 0.001 0.004 0.005
P2 1.815 1.715 1.754 0.039 -0.010 0.043
C3 0.347 2.757 1.396 1.478 0.882 3.086
C4 1.081 0.050 1.497 0.000 0.010 0.033
O5 0.416 -0.047 0.225 -0.003 0.016 -0.001
C6 -0.194 -1.219 -0.022 0.003 -0.009 0.008
N7 -0.213 -2.177 0.799 -0.001 0.001 -0.005
C8 -0.792 -1.159 -1.405 -0.016 0.020 -0.019
O9 -1.477 -2.372 -1.714 -0.030 -0.009 0.002
C10 -2.817 -2.284 -1.723 0.040 0.036 -0.001
F11 -3.263 -1.475 -2.689 -0.001 -0.008 0.009
F12 -3.304 -1.810 -0.573 -0.001 -0.005 0.002
F13 -3.307 -3.489 -1.927 -0.009 -0.022 -0.007
H14 2.080 1.738 -0.692 -0.002 -0.005 -0.017
H15 3.552 1.195 0.140 -0.004 0.000 0.004
H16 3.142 2.907 0.121 -0.004 0.000 0.000
H17 0.656 3.801 1.369 0.022 0.004 0.063
H18 -0.381 2.645 2.198 0.034 0.020 0.054
H19 -0.081 2.515 0.523 -1.560 -0.915 -3.241
H20 0.366 -0.161 2.294 0.006 0.005 -0.015
H21 1.861 -0.710 1.554 -0.004 0.002 -0.008
H22 -0.723 -2.958 0.400 -0.002 -0.003 0.001
H23 -1.456 -0.299 -1.482 0.010 -0.016 0.002
H24 0.003 -1.045 -2.138 -0.001 0.001 0.001

# C=C(/C=C\SC)C(C)C

atom x y z Fx Fy Fz
C1 -1.655 -0.594 -0.446 0.009 -0.007 0.003
C2 -0.780 0.385 -0.177 -0.004 -0.026 -0.013
C3 0.414 0.606 -0.999 0.019 -0.023 -0.008
C4 1.178 -0.323 -1.599 -0.021 0.027 0.011
S5 0.929 -2.050 -1.576 0.016 -0.011 -0.002
C6 2.596 -2.568 -2.032 -0.015 0.011 0.012
C7 -0.930 1.340 0.988 -0.259 0.053 -0.298
C8 -2.272 1.250 1.696 -2.630 0.548 -2.308
C9 0.211 1.132 1.986 -0.058 -0.046 0.132
H10 -1.537 -1.231 -1.311 0.007 0.007 0.009
H11 -2.527 -0.759 0.169 0.013 0.007 -0.012
H12 0.740 1.635 -1.106 0.002 0.006 0.001
H13 2.039 -0.005 -2.174 0.006 0.002 -0.003
H14 2.873 -2.160 -3.001 0.002 0.002 -0.002
H15 2.582 -3.652 -2.095 -0.004 -0.014 -0.005
H16 3.314 -2.263 -1.275 0.004 0.001 -0.004
H17 -0.829 2.351 0.576 -0.001 -0.004 0.010
H18 -3.350 1.448 0.801 3.392 -0.630 2.867
H19 -2.331 2.007 2.477 -0.227 0.077 -0.174
H20 -2.398 0.276 2.171 -0.234 0.000 -0.193
H21 0.148 1.855 2.799 0.011 0.005 0.003
H22 1.186 1.235 1.509 -0.039 0.000 -0.025
H23 0.153 0.129 2.413 0.009 0.014 -0.002

# Cc1ccc(/C=C/OCN)cc1

atom x y z Fx Fy Fz
C1 -0.103 -3.984 -2.423 4.594 0.252 3.904
C2 -0.120 -2.693 -1.656 0.099 0.004 0.079
C3 0.516 -2.587 -0.418 0.004 -0.014 0.003
C4 0.522 -1.395 0.292 0.001 0.013 0.004
C5 -0.100 -0.251 -0.221 -0.005 0.017 0.021
C6 -0.109 1.037 0.484 0.017 0.004 0.004
C7 0.795 1.374 1.416 -0.021 0.008 -0.007
O8 0.861 2.525 2.124 -0.003 -0.009 -0.004
C9 -0.175 3.485 1.873 0.015 0.003 -0.014
N10 -0.025 4.621 2.710 -0.012 -0.007 0.022
C11 -0.748 -0.362 -1.452 0.000 -0.009 0.006
C12 -0.757 -1.560 -2.156 -0.016 -0.047 -0.022
H13 -0.174 -4.839 -1.752 0.086 0.014 0.052
H14 -0.834 -4.028 -3.042 -4.848 -0.260 -4.096
H15 0.821 -4.087 -2.992 0.088 -0.002 0.067
H16 0.999 -3.459 0.006 -0.006 0.012 -0.006
H17 0.993 -1.364 1.265 -0.001 -0.001 0.002
H18 -0.879 1.736 0.187 0.003 -0.004 0.000
H19 1.603 0.712 1.692 0.006 -0.002 0.002
H20 -1.138 3.009 2.061 -0.001 0.005 0.002
H21 -0.120 3.788 0.826 -0.005 -0.006 0.010
H22 0.861 5.078 2.547 0.007 0.001 -0.009
H23 -0.069 4.360 3.684 -0.003 0.007 -0.012
H24 -1.250 0.504 -1.865 -0.006 0.011 -0.007
H25 -1.270 -1.616 -3.108 0.003 0.011 0.000